# Geometry, calculated (isolated molecules, Å, at the energy minimum)

## O=[N+]([O-])N/C=C\c1ccccc1, C8H8N2O2

Rotational constants (GHz): 2.389, 0.450, 0.400

20
O=[N+]([O-])N/C=C\c1ccccc1
H 1.3771 2.6037 1.3369
H 1.4372 2.2210 -2.9265
N -2.5119 -1.7800 1.9241
H 1.7481 3.6053 -0.8966
N -1.3664 -1.2771 1.3425
C 0.8161 0.6885 0.5593
C 1.2605 1.7963 -1.9486
H -1.4163 -0.2705 1.2924
C -0.7191 -2.0144 0.3486
H 0.5625 -2.1756 -1.2513
O -2.7165 -2.9750 1.8373
H -0.9987 -3.0546 0.3348
C 0.8588 0.4730 -1.8346
H 0.7018 0.2514 1.5424
C 1.4355 2.5749 -0.8083
C 0.1692 -1.4954 -0.5086
H 0.7226 -0.1290 -2.7232
C 1.2203 2.0143 0.4447
C 0.6128 -0.0974 -0.5806
O -3.1937 -0.9594 2.5152

## O=[N+]([O-])c1ccc(/C=C\Br)cc1, C8H6BrNO2

Rotational constants (GHz): 1.885, 0.270, 0.242

18
O=[N+]([O-])c1ccc(/C=C\Br)cc1
H -1.2934 0.7765 2.6745
C 0.7386 0.0265 1.1472
C 1.4741 -0.0827 -1.1126
H 2.7976 -0.2466 0.5581
H -3.5370 0.1043 2.5993
O 3.6950 -0.3789 -1.6499
Br -3.8016 -0.9653 0.3651
C -0.5853 0.1808 0.7181
N 2.5634 -0.2256 -2.0858
H -1.8551 0.3803 -1.0078
O 2.2722 -0.1829 -3.2717
C 1.7758 -0.1165 0.2396
H 0.9533 0.0099 2.2069
C -1.6232 0.3246 1.7450
C -0.8481 0.2256 -0.6551
C 0.1805 0.0946 -1.5765
C -2.9020 -0.0579 1.7435
H -0.0047 0.1333 -2.6380

## O=[N+]([O-])c1ccc(/C=C/C(F)F)cc1, C9H7F2NO2

Rotational constants (GHz): 2.593, 0.222, 0.212

21
O=[N+]([O-])c1ccc(/C=C/C(F)F)cc1
H 2.0739 -1.8134 0.1947
H -0.7686 1.5888 1.6177
C -0.0535 -0.4519 -0.9908
F 4.4005 -1.2046 1.3804
H 3.1699 -0.6029 2.8252
C 3.1925 -1.3110 1.9980
C 2.0974 -1.1094 1.0160
C -1.1310 -0.1600 -1.8094
N -3.2145 1.0754 -2.2342
C -2.0695 0.7634 -1.3701
H -2.7107 2.1167 0.1529
H 1.2926 0.5259 2.0226
H -1.2528 -0.6262 -2.7741
C -1.9600 1.4035 -0.1477
C 1.2073 -0.1244 1.1581
H 0.6871 -1.1596 -1.3332
C -0.8719 1.1002 0.6584
F 3.1334 -2.5691 2.5125
O -3.2766 0.5099 -3.3155
O -4.0338 1.8806 -1.8178
C 0.0885 0.1681 0.2563

## O=[N+]([O-])c1ccc(/C=C\C(F)F)cc1, C9H7F2NO2

Rotational constants (GHz): 1.700, 0.297, 0.269

21
O=[N+]([O-])c1ccc(/C=C\C(F)F)cc1
H 0.3739 -0.6918 -2.5063
N 2.1865 2.9955 -0.4548
H 1.9317 1.2477 -2.4342
F -1.9925 -1.6211 2.5818
C -1.6791 -2.3116 0.3571
C -0.4438 -0.3214 -0.5547
C -1.1267 -2.2586 1.7390
C -0.4247 0.5345 0.5517
H -1.1109 0.3735 1.3707
H 0.4609 2.2958 1.4327
F -0.9889 -3.5245 2.2100
H -2.3694 -3.1242 0.1759
C -1.3464 -1.4801 -0.6360
H -1.7646 -1.6769 -1.6159
C 0.4386 1.6214 0.5915
C 1.2754 1.8441 -0.4892
O 2.1546 3.7122 0.5341
C 0.3981 -0.0467 -1.6388
O 2.9194 3.1642 -1.4179
C 1.2698 1.0297 -1.6115
H -0.1618 -1.7617 1.8148